Tautomeric equilibria (computed, gas phase, 298.15 K, ±0.3 to 0.7 kcal/mol)

{"tautomer_a": "CC(=O)CC1CCCO1", "tautomer_b": "CC(O)=CC1CCCO1", "delta_h_a_to_b_kcal_per_mol": 7.3, "delta_g_a_to_b_kcal_per_mol": 8.5}
{"tautomer_a": "CC(=O)CC1CCCO1", "tautomer_b": "C=C(O)CC1CCCO1", "delta_h_a_to_b_kcal_per_mol": 9.6, "delta_g_a_to_b_kcal_per_mol": 10.9}
{"tautomer_a": "NS(=O)(=O)C1(O)OCC(C(=O)O)CCC1CCl", "tautomer_b": "NS(=O)(=O)C1(O)OCC(=C(O)O)CCC1CCl", "delta_h_a_to_b_kcal_per_mol": 23.8, "delta_g_a_to_b_kcal_per_mol": 23.0}
{"tautomer_a": "NC(=O)CC(=O)NCBr", "tautomer_b": "NC(=O)CC(O)=NCBr", "delta_h_a_to_b_kcal_per_mol": 14.2, "delta_g_a_to_b_kcal_per_mol": 14.4}
{"tautomer_a": "NC(=O)CC(=O)NCBr", "tautomer_b": "N=C(O)CC(O)=NCBr", "delta_h_a_to_b_kcal_per_mol": 27.3, "delta_g_a_to_b_kcal_per_mol": 28.0}
{"tautomer_a": "NC(=O)CC(=O)NCBr", "tautomer_b": "NC(O)=CC(=O)NCBr", "delta_h_a_to_b_kcal_per_mol": 7.4, "delta_g_a_to_b_kcal_per_mol": 8.4}
{"tautomer_a": "NC(=O)CC(=O)NCBr", "tautomer_b": "NC(O)=CC(O)=NCBr", "delta_h_a_to_b_kcal_per_mol": 20.5, "delta_g_a_to_b_kcal_per_mol": 21.7}
{"tautomer_a": "C=CCC(=O)OCS", "tautomer_b": "C=CC=C(O)OCS", "delta_h_a_to_b_kcal_per_mol": 22.2, "delta_g_a_to_b_kcal_per_mol": 22.3}
{"tautomer_a": "CC(C)CNC(=O)OCN", "tautomer_b": "CC(C)CN=C(O)OCN", "delta_h_a_to_b_kcal_per_mol": 20.6, "delta_g_a_to_b_kcal_per_mol": 20.2}
{"tautomer_a": "CC(=O)NCC(=O)Nc1cccc(F)c1", "tautomer_b": "C=C(O)NCC(O)=Nc1cccc(F)c1", "delta_h_a_to_b_kcal_per_mol": 38.9, "delta_g_a_to_b_kcal_per_mol": 39.7}
{"tautomer_a": "CC(=O)NCC(=O)Nc1cccc(F)c1", "tautomer_b": "CC(=O)NCC(O)=Nc1cccc(F)c1", "delta_h_a_to_b_kcal_per_mol": 12.4, "delta_g_a_to_b_kcal_per_mol": 12.7}
{"tautomer_a": "CC(=O)NCC(=O)Nc1cccc(F)c1", "tautomer_b": "CC(O)=NCC(=O)Nc1cccc(F)c1", "delta_h_a_to_b_kcal_per_mol": 12.7, "delta_g_a_to_b_kcal_per_mol": 12.3}
{"tautomer_a": "CC(=O)NCC(=O)Nc1cccc(F)c1", "tautomer_b": "C=C(O)NC=C(O)Nc1cccc(F)c1", "delta_h_a_to_b_kcal_per_mol": 49.5, "delta_g_a_to_b_kcal_per_mol": 49.3}
{"tautomer_a": "CC(O)C(=O)OCBr", "tautomer_b": "C=C(O)C(O)OCBr", "delta_h_a_to_b_kcal_per_mol": 22.4, "delta_g_a_to_b_kcal_per_mol": 22.6}
{"tautomer_a": "CC(O)C(=O)OCBr", "tautomer_b": "CC(O)=C(O)OCBr", "delta_h_a_to_b_kcal_per_mol": 23.8, "delta_g_a_to_b_kcal_per_mol": 23.9}
{"tautomer_a": "CC(O)C(=O)OCBr", "tautomer_b": "CC(=O)C(O)OCBr", "delta_h_a_to_b_kcal_per_mol": 9.1, "delta_g_a_to_b_kcal_per_mol": 8.9}
{"tautomer_a": "CP(C)C1C(=O)NC(=O)C1[Si](C)(C)C", "tautomer_b": "CP(C)C1=C(O)N=C(O)C1[Si](C)(C)C", "delta_h_a_to_b_kcal_per_mol": 30.4, "delta_g_a_to_b_kcal_per_mol": 30.2}
{"tautomer_a": "CP(C)C1C(=O)NC(=O)C1[Si](C)(C)C", "tautomer_b": "CP(C)c1c(O)[nH]c(O)c1[Si](C)(C)C", "delta_h_a_to_b_kcal_per_mol": 34.2, "delta_g_a_to_b_kcal_per_mol": 34.5}
{"tautomer_a": "CP(C)C1C(=O)NC(=O)C1[Si](C)(C)C", "tautomer_b": "CP(C)C1C(=O)NC(O)=C1[Si](C)(C)C", "delta_h_a_to_b_kcal_per_mol": 20.3, "delta_g_a_to_b_kcal_per_mol": 20.2}
{"tautomer_a": "CP(C)C1C(=O)NC(=O)C1[Si](C)(C)C", "tautomer_b": "CP(C)C1C(O)=NC(O)=C1[Si](C)(C)C", "delta_h_a_to_b_kcal_per_mol": 30.3, "delta_g_a_to_b_kcal_per_mol": 30.1}
{"tautomer_a": "O=C(O)C1CCCCC1C(F)(F)F", "tautomer_b": "OC(O)=C1CCCCC1C(F)(F)F", "delta_h_a_to_b_kcal_per_mol": 25.1, "delta_g_a_to_b_kcal_per_mol": 24.6}
{"tautomer_a": "O=NCCC(F)F", "tautomer_b": "ON=CCC(F)F", "delta_h_a_to_b_kcal_per_mol": -14.9, "delta_g_a_to_b_kcal_per_mol": -15.0}
{"tautomer_a": "C[Si](C)(C)CSc1nnc(C(F)(F)F)[nH]1", "tautomer_b": "C[Si](C)(C)CSc1n[nH]c(C(F)(F)F)n1", "delta_h_a_to_b_kcal_per_mol": -4.5, "delta_g_a_to_b_kcal_per_mol": -5.0}
{"tautomer_a": "C[Si](C)(C)CSc1nnc(C(F)(F)F)[nH]1", "tautomer_b": "C[Si](C)(C)CSc1nc(C(F)(F)F)n[nH]1", "delta_h_a_to_b_kcal_per_mol": -7.2, "delta_g_a_to_b_kcal_per_mol": -6.9}